Reaction enthalpies from bond strengths, computed (gas phase, 298.15 K, bond dissociation enthalpies in kJ/mol, ±2 kJ/mol)

CS(=O)C=CC(O)CC#N + chlorine, ClCl -> CS(=O)C=CC(O)Cl + N#CCCl: ΔH -62.4 kJ/mol
  broken: C-C in CS(=O)C=CC(O)CC#N 273.0, Cl-Cl in chlorine, ClCl 242.0
  formed: C-Cl in CS(=O)C=CC(O)Cl 280.1, C-Cl in N#CCCl 297.3